Tautomers, calculated (isolated molecules, 298.15 K, machine-learned potential, ±0.4 kcal/mol):

tautomer A	tautomer B	ΔH (A to B) (kcal/mol)	ΔG (A to B) (kcal/mol)	B at equilibrium (%)
CC(=O)NN=C(O)O	CC(=O)NNC(=O)O	-9.9	-11.1	>99
CC(O)=NN=C(O)O	CC(=O)NNC(=O)O	-11.4	-12.6	>99
C=C(O)NN=C(O)O	CC(=O)NNC(=O)O	-35.4	-36.4	>99
CC(O)=NNC(=O)O	CC(=O)NNC(=O)O	-4.4	-5.8	>99
CC=C(O)N(C)CC	CCC(=O)N(C)CC	-24.2	-24.8	>99
C#CCOC(=O)C=CO	C#CCOC(=O)CC=O	3.7	2.2	2